Computed electron affinities of radicals (gas phase, 298.15 K, ±0.5 kcal/mol)

| radical | anion | electron affinity (kcal/mol) |
| --- | --- | --- |
| O=CCO[CH]C(=O)O | O=CCO[CH-]C(=O)O | 42.0 |
| [CH2]S(=O)(=O)CC#CCO | [CH2-]S(=O)(=O)CC#CCO | 59.3 |
| CS(=O)(=O)[CH]C#CCO | CS(=O)(=O)[CH-]C#CCO | 59.5 |
| CS(=O)(=O)CC#CC[O] | CS(=O)(=O)CC#CC[O-] | 63.2 |
| [O]C(=O)COCC=O | O=CCOCC(=O)[O-] | 92.6 |